# Conformers, computed (isolated molecules, atoms numbered as in the SMILES, hydrogens last, machine-learned potential, ±0.004 eV)

## C#CC/C=C\C(=O)CC(C)(C)C

conformer	shape	energy above the lowest (eV)
1	C2-C3-C4-C5 -173°; C4-C5-C6-O7 -5°; C5-C6-C8-C9 94°; C6-C8-C9-C10 -60°	0.000
2	C2-C3-C4-C5 -163°; C4-C5-C6-O7 -10°; C5-C6-C8-C9 -92°; C6-C8-C9-C10 -63°	0.002
3	C2-C3-C4-C5 157°; C4-C5-C6-O7 15°; C5-C6-C8-C9 -180°; C6-C8-C9-C10 62°	0.005
4	C2-C3-C4-C5 -148°; C4-C5-C6-O7 -16°; C5-C6-C8-C9 -177°; C6-C8-C9-C10 -62°	0.007

## C#CC/C=C/C(=O)CC=O

conformer	shape	energy above the lowest (eV)
1	C2-C3-C4-C5 2°; C4-C5-C6-O7 -172°; C5-C6-C8-C9 -80°; C6-C8-C9-O10 112°	0.000
2	C2-C3-C4-C5 0°; C4-C5-C6-O7 0°; C5-C6-C8-C9 -180°; C6-C8-C9-O10 131°	0.033
3	C2-C3-C4-C5 -123°; C4-C5-C6-O7 173°; C5-C6-C8-C9 82°; C6-C8-C9-O10 -111°	0.034
4	C2-C3-C4-C5 0°; C4-C5-C6-O7 -179°; C5-C6-C8-C9 179°; C6-C8-C9-O10 130°	0.042
5	C2-C3-C4-C5 -1°; C4-C5-C6-O7 3°; C5-C6-C8-C9 -67°; C6-C8-C9-O10 1°	0.060